Enthalpies of isomers, computed (gas phase, 298.15 K)

C11H10OS (±0.2 kcal/mol):

isomer: relative enthalpy (kcal/mol)
C#C[C@H](C=C)O/C=C/c1cccs1: 0.3
C#C[C@H](C=C)O/C=C\c1cccs1: 0.0

C13H20FN3P2S (±0.3 kcal/mol):

C#CCc1cc(NN)c(F)c([P@](C)[C@@H](N)P(C)C)c1S: 0.0
C#CCc1cc(NN)c(F)c([P@](C)[C@H](N)P(C)C)c1S: 0.2

C17H11N5O (±1 kcal/mol):

O=C(Cc1cnc2cnnnc2c1)c1ccc2ncccc2c1: 24.5
N#Cc1cc2c(COc3ccc[nH]3)cc3cnccc3c2nn1: 25.5
O=C(Nc1cccc2ccccc12)c1nnnc2cccnc12: 14.6
Oc1nc2ccccc2nc1/N=N/c1ccc2cccnc2c1: 0.0
O=C(Cc1ccc2cnncc2c1)c1cnc2cnccc2n1: 10.8
O=C(Nc1ccc2ccccc2c1)c1cc2cnnnc2cn1: 7.9

C17H22N2O4S (±1 kcal/mol):

C#C[C@H](C(=O)c1ccncc1)S(=O)(=O)[C@@H]1CNC[C@H](C)C[C@H]1OC: 100.4
COC(=O)[C@H](c1cccc(C(=O)O)n1)[C@H]1CCN[C@H]2CSCC[C@H]12: 0.0
NC[C@H]1CC[C@H]2NCO[C@H]3O[C@@H](OC(=O)c4ccccc4)[C@]32SC1: 43.3
O=C(Oc1ccccc1S[C@H]1CCOC1)[C@H]1C[C@@H]2NC[C@H](O)[C@@H]2N1: 37.8
CC(=O)c1c(S)cc(C(C)(C)C)cc1C(=O)O[C@]1(N)C[C@@H]1C(N)=O: 13.7

C5H5N3 (±0.4 kcal/mol):

C#CCn1cncn1: 52.2
N#Cc1c[nH]cc1N: 7.2
c1ncc2c(n1)NC2: 33.5
C=Cc1ccnnn1: 56.3
N#CCc1cnc[nH]1: 6.2
C#CCn1ccnn1: 68.8
Cc1nc(C#N)c[nH]1: 0.0
CC#Cc1nnc[nH]1: 46.4

C8H16O2S2 (±0.2 kcal/mol):

CS[C@@H]1CC[C@@H](S(C)(=O)=O)CC1: 0.0
CS[C@@H]1CC[C@H](S(C)(=O)=O)CC1: 1.7

C14H13N (±0.2 kcal/mol):

C#CC[C@@H]1C=C[C@H](c2ccncc2)C=C1: 0.0
C#CC[C@@H]1C=C[C@@H](c2ccncc2)C=C1: 0.1

C11H17NO2 (±0.2 kcal/mol):

CC(C)(C)[C@H]1C(=O)NC(=O)[C@H]1C1CC1: 4.4
CC(C)(C)[C@H]1C(=O)NC(=O)[C@@H]1C1CC1: 0.0